Conformers, computed (gas phase, atoms numbered as in the SMILES, hydrogens last, ±0.1 kcal/mol)

C[Si](C)(C)[C@H](C=O)/C=C/c1ccc([N+](=O)[O-])cc1

| conformer | shape | energy above the lowest (kcal/mol) |
| --- | --- | --- |
| 1 | C1-Si2-C5-C6 73°; Si2-C5-C6-O7 -94°; Si2-C5-C8-C9 -91°; C8-C9-C10-C11 -166°; C12-C13-N14-O15 1° | 0.00 |
| 2 | C1-Si2-C5-C6 -45°; Si2-C5-C6-O7 -93°; Si2-C5-C8-C9 -92°; C8-C9-C10-C11 -1°; C12-C13-N14-O15 179° | 0.01 |
| 3 | C1-Si2-C5-C6 73°; Si2-C5-C6-O7 -93°; Si2-C5-C8-C9 -93°; C8-C9-C10-C11 -11°; C12-C13-N14-O15 0° | 0.04 |
| 4 | C1-Si2-C5-C6 -63°; Si2-C5-C6-O7 85°; Si2-C5-C8-C9 -99°; C8-C9-C10-C11 169°; C12-C13-N14-O15 -180° | 1.17 |
| 5 | C1-Si2-C5-C6 -177°; Si2-C5-C6-O7 -94°; Si2-C5-C8-C9 90°; C8-C9-C10-C11 179°; C12-C13-N14-O15 0° | 1.19 |

C[Si](C)(C)[C@H](C=O)/C=C\c1ccc([N+](=O)[O-])cc1

| conformer | shape | energy above the lowest (kcal/mol) |
| --- | --- | --- |
| 1 | C1-Si2-C5-C6 68°; Si2-C5-C6-O7 -95°; Si2-C5-C8-C9 -93°; C8-C9-C10-C11 -47°; C12-C13-N14-O15 3° | 0.00 |
| 2 | C1-Si2-C5-C6 -171°; Si2-C5-C6-O7 -91°; Si2-C5-C8-C9 -111°; C8-C9-C10-C11 -145°; C12-C13-N14-O15 -179° | 0.60 |
| 3 | C1-Si2-C5-C6 62°; Si2-C5-C6-O7 86°; Si2-C5-C8-C9 -95°; C8-C9-C10-C11 -48°; C12-C13-N14-O15 -178° | 0.63 |
| 4 | C1-Si2-C5-C6 58°; Si2-C5-C6-O7 87°; Si2-C5-C8-C9 -96°; C8-C9-C10-C11 133°; C12-C13-N14-O15 -180° | 0.66 |

C[S@](=O)[C@H](CC=O)C[C@H]1CO1

| conformer | shape | energy above the lowest (kcal/mol) |
| --- | --- | --- |
| 1 | C1-S2-C4-C5 -136°; S2-C4-C5-C6 68°; C4-C5-C6-O7 2°; S2-C4-C8-C9 -67°; C4-C8-C9-C10 -129° | 0.00 |
| 2 | C1-S2-C4-C5 65°; S2-C4-C5-C6 145°; C4-C5-C6-O7 -13°; S2-C4-C8-C9 -173°; C4-C8-C9-C10 -148° | 0.05 |
| 3 | C1-S2-C4-C5 -79°; S2-C4-C5-C6 151°; C4-C5-C6-O7 -18°; S2-C4-C8-C9 -179°; C4-C8-C9-C10 -146° | 0.36 |
| 4 | C1-S2-C4-C5 -154°; S2-C4-C5-C6 74°; C4-C5-C6-O7 5°; S2-C4-C8-C9 -168°; C4-C8-C9-C10 -146° | 0.53 |
| 5 | C1-S2-C4-C5 -70°; S2-C4-C5-C6 104°; C4-C5-C6-O7 -2°; S2-C4-C8-C9 -170°; C4-C8-C9-C10 -148° | 0.60 |

C[S@](=O)[C@@H](CC=O)C[C@@H]1CO1

| conformer | shape | energy above the lowest (kcal/mol) |
| --- | --- | --- |
| 1 | C1-S2-C4-C5 63°; S2-C4-C5-C6 -101°; C4-C5-C6-O7 1°; S2-C4-C8-C9 170°; C4-C8-C9-C10 149° | 0.00 |
| 2 | C1-S2-C4-C5 -63°; S2-C4-C5-C6 -145°; C4-C5-C6-O7 17°; S2-C4-C8-C9 172°; C4-C8-C9-C10 147° | 0.88 |
| 3 | C1-S2-C4-C5 118°; S2-C4-C5-C6 -67°; C4-C5-C6-O7 -34°; S2-C4-C8-C9 63°; C4-C8-C9-C10 133° | 1.11 |
| 4 | C1-S2-C4-C5 116°; S2-C4-C5-C6 -71°; C4-C5-C6-O7 -25°; S2-C4-C8-C9 173°; C4-C8-C9-C10 150° | 1.34 |
| 5 | C1-S2-C4-C5 141°; S2-C4-C5-C6 -165°; C4-C5-C6-O7 3°; S2-C4-C8-C9 55°; C4-C8-C9-C10 132° | 1.84 |